Reaction enthalpies from bond strengths (computed, isolated molecules, 298.15 K, bond dissociation enthalpies in kJ/mol, machine-learned potential, ±2 kJ/mol)

C=CCN(C)C=CCO + OO → O + C=CCN(C)C(O)=CCO; broken H-C in C=CCN(C)C=CCO 446.2, O-O in OO 209.5; formed H-O in O 496.4, C-O in C=CCN(C)C(O)=CCO 459.9; ΔH 655.7 - 956.3 = -300.6 kJ/mol